**Geometry (calculated, isolated molecules, Å, at the energy minimum)**

21
C5H11NO4
O -1.393 2.392 -2.065
C 1.178 0.911 0.478
H -0.347 -2.917 -0.899
H 0.949 1.888 0.900
H 1.562 1.051 -0.535
O 0.220 -1.066 -0.339
H 2.826 0.831 1.700
C -1.010 1.332 -1.655
H -2.147 0.229 -0.237
O -0.512 -0.233 1.710
C -0.117 0.107 0.428
H -0.067 -0.286 -1.910
C -1.261 0.866 -0.231
C -0.667 -2.170 -0.178
N 2.095 0.216 1.376
H -1.700 -1.891 -0.386
H 0.321 -0.336 2.200
H 2.533 -0.561 0.900
H -0.605 -2.573 0.829
O -0.360 0.470 -2.453
H -1.499 1.741 0.367

Structure: CO[C@@](O)(CN)CC(=O)O

21
C5H11F2NO2
H 1.172 -1.967 0.341
H 2.571 -0.354 -1.074
C -1.009 0.184 0.995
H 1.625 0.331 1.599
O 0.257 -1.723 0.551
H -1.020 -1.970 -1.491
F -2.153 2.103 1.687
C -1.044 -0.925 -1.792
H -2.010 -0.488 -1.538
H 3.459 -0.219 0.292
H -0.523 2.285 0.571
C 1.491 0.316 0.518
F -2.112 1.695 -0.454
H -0.756 0.126 2.053
C -1.373 1.613 0.684
H -1.889 -0.438 0.837
C 0.166 -0.375 0.201
N 2.557 -0.488 -0.072
H -0.895 -0.850 -2.865
H 1.463 1.344 0.150
O 0.023 -0.201 -1.195

Structure: CO[C@@](O)(CN)CC(F)F

22
C5H12N2O3
H -3.243 -0.680 0.552
N -2.367 -0.870 0.090
H 1.198 -1.392 -2.102
H -2.269 -1.873 0.008
H 1.303 -3.005 -1.367
O -0.395 0.292 -1.304
H 1.540 -0.083 1.351
H -1.486 0.702 1.132
H 2.304 -1.687 -0.736
C 1.152 0.461 0.494
C -1.244 -0.321 0.846
H -1.314 0.006 -1.440
H 0.060 3.615 0.293
O 1.001 2.215 2.120
H 0.041 2.315 -0.863
H 1.927 0.521 -0.270
O 0.277 -1.670 -0.263
C 0.828 1.868 0.966
C 1.334 -1.937 -1.170
H -0.986 -0.882 1.745
C -0.035 -0.303 -0.082
N 0.374 2.708 0.001

Structure: CO[C@@](O)(CN)CC(N)=O